Distorted molecules, computed positions (Å) and forces (eV/Å, ±0.009). Atoms in the order of the SMILES, hydrogens last

## CP(C)/C=C/C=C/CO

Energy above the relaxed shape: 8.78 eV

Positions:
C1 1.91 -2.83 -1.22
P2 1.93 -1.67 0.44
C3 3.51 -0.75 -0.04
C4 0.65 -0.42 -0.24
C5 -0.22 -0.04 0.51
C6 -1.31 0.86 0.25
C7 -2.48 1.23 0.84
C8 -3.48 2.19 0.50
O9 -3.34 3.18 1.30
H10 2.57 -3.67 -0.86
H11 1.87 -2.21 -1.94
H12 0.91 -3.40 -1.26
H13 3.67 0.04 0.59
H14 4.27 -1.58 0.06
H15 3.48 -0.43 -1.17
H16 0.89 -0.16 -1.13
H17 -0.40 -0.52 1.56
H18 -1.02 1.22 -0.86
H19 -2.51 0.70 1.65
H20 -4.37 1.75 0.52
H21 -3.17 2.57 -0.73
H22 -2.86 3.68 1.31

Forces:
C1 -2.22 -5.60 8.79
P2 -0.75 0.12 -2.54
C3 -0.77 -2.74 -3.05
C4 6.98 -5.92 1.62
C5 -8.46 1.38 9.02
C6 -0.10 2.47 -5.19
C7 4.58 -1.29 -4.12
C8 5.42 0.43 -7.16
O9 -27.52 -21.77 4.24
H10 0.20 1.40 -1.73
H11 1.24 3.99 -5.80
H12 1.17 1.11 0.35
H13 0.56 1.52 1.15
H14 -0.35 1.17 -0.06
H15 0.13 -0.44 2.17
H16 1.09 2.32 -6.34
H17 0.92 0.54 -1.48
H18 -1.34 0.15 2.15
H19 -1.28 -2.49 5.39
H20 -4.32 -1.26 0.00
H21 -1.32 -1.20 2.97
H22 26.13 26.13 -0.40

## CN(C)/C=C/C(=O)Cc1ccc(Cl)cc1

Energy above the relaxed shape: 6.51 eV

Positions:
C1 0.20 -1.52 -4.20
N2 0.05 -1.38 -2.80
C3 -0.72 -2.42 -2.20
C4 0.72 -0.63 -2.10
C5 0.90 -0.43 -0.66
C6 1.74 0.42 -0.07
O7 2.30 1.48 -0.64
C8 1.81 0.58 1.50
C9 0.41 1.01 1.96
C10 -0.04 2.32 1.74
C11 -1.15 2.69 2.41
C12 -1.92 1.88 3.11
Cl13 -3.52 2.56 3.78
C14 -1.54 0.57 3.41
C15 -0.35 0.17 2.88
H16 -0.70 -1.56 -4.67
H17 0.76 -0.67 -4.54
H18 0.76 -2.23 -4.55
H19 0.11 -3.30 -1.82
H20 -1.30 -2.04 -1.33
H21 -1.48 -2.79 -2.71
H22 1.28 0.24 -2.62
H23 0.45 -1.29 -0.09
H24 2.09 -0.68 1.75
H25 2.50 1.05 1.83
H26 0.67 2.74 1.11
H27 -1.64 3.81 1.95
H28 -2.16 0.11 4.06
H29 0.03 -0.74 3.05

Forces:
C1 -0.17 5.07 0.85
N2 -3.85 -4.72 -2.16
C3 4.25 -0.62 5.54
C4 5.76 8.14 5.37
C5 -4.04 -6.60 -4.05
C6 4.01 8.75 1.57
O7 -1.32 -3.46 0.66
C8 -10.00 -11.93 -5.49
C9 -0.13 -0.92 2.43
C10 2.23 -4.21 0.57
C11 -2.04 7.28 -4.17
C12 -2.90 -0.74 2.33
Cl13 1.79 -0.95 -0.70
C14 0.49 2.74 -1.33
C15 0.71 2.59 -2.30
H16 -2.51 0.05 -1.15
H17 -0.22 0.75 -0.24
H18 3.10 -4.94 -1.03
H19 -2.66 2.08 -0.93
H20 1.18 -0.15 -0.21
H21 -2.72 -1.89 -3.46
H22 -0.72 -1.65 0.40
H23 0.52 1.21 0.00
H24 -1.08 3.50 0.20
H25 9.13 6.67 3.77
H26 0.15 2.20 -1.03
H27 1.33 -3.19 2.04
H28 -1.39 -2.15 1.79
H29 1.09 -2.92 0.75